Conformers of Nc1ccc(C[C@@H](CO)c2cccs2)cc1, calculated (gas phase, atoms numbered as in the SMILES, hydrogens last, ±0.1 kcal/mol):

conformer: shape | relative energy (kcal/mol)
1: H17-N1-C2-C3 28°; C4-C5-C6-C7 -83°; C5-C6-C7-C8 175°; C6-C7-C8-O9 -176°; C7-C8-O9-H26 -58° | 0.00
2: H17-N1-C2-C3 27°; C4-C5-C6-C7 -85°; C5-C6-C7-C8 173°; C6-C7-C8-O9 -176°; C7-C8-O9-H26 -55° | 0.02
3: H17-N1-C2-C3 27°; C4-C5-C6-C7 79°; C5-C6-C7-C8 63°; C6-C7-C8-O9 61°; C7-C8-O9-H26 61° | 0.15
4: H17-N1-C2-C3 -27°; C4-C5-C6-C7 -90°; C5-C6-C7-C8 -62°; C6-C7-C8-O9 -58°; C7-C8-O9-H26 -176° | 1.11
5: H17-N1-C2-C3 -27°; C4-C5-C6-C7 -105°; C5-C6-C7-C8 63°; C6-C7-C8-O9 -178°; C7-C8-O9-H26 -57° | 1.25